Conformers (computed, gas phase, atoms numbered as in the SMILES, hydrogens last, from a machine-learned potential, ±0.1 kcal/mol)

C=Cc1ccccc1COc1ncnn1C(=O)CC

conformer	shape	relative energy (kcal/mol)
1	C1-C2-C3-C4 -35°; C7-C8-C9-O10 -114°; C8-C9-O10-C11 78°; C9-O10-C11-N12 11°; N14-N15-C16-O17 -176°	0.00
2	C1-C2-C3-C4 -40°; C7-C8-C9-O10 -55°; C8-C9-O10-C11 -77°; C9-O10-C11-N12 -11°; N14-N15-C16-O17 180°	0.14
3	C1-C2-C3-C4 31°; C7-C8-C9-O10 -3°; C8-C9-O10-C11 -179°; C9-O10-C11-N12 0°; N14-N15-C16-O17 -178°	0.21
4	C1-C2-C3-C4 32°; C7-C8-C9-O10 -111°; C8-C9-O10-C11 -134°; C9-O10-C11-N12 -3°; N14-N15-C16-O17 -177°	0.87
5	C1-C2-C3-C4 -35°; C7-C8-C9-O10 -110°; C8-C9-O10-C11 180°; C9-O10-C11-N12 -3°; N14-N15-C16-O17 175°	1.11

C=Cc1ccccc1N(C)c1ccc[nH]1

conformer	shape	relative energy (kcal/mol)
1	C1-C2-C3-C4 30°; C7-C8-N9-C10 -105°; C8-N9-C11-C12 -125°	0.00
2	C1-C2-C3-C4 -24°; C7-C8-N9-C10 -38°; C8-N9-C11-C12 -152°	1.54
3	C1-C2-C3-C4 26°; C7-C8-N9-C10 85°; C8-N9-C11-C12 -148°	2.23

C=Cc1ccccc1OC(F)(F)c1ccccc1

conformer	shape	relative energy (kcal/mol)
1	C1-C2-C3-C4 -26°; C7-C8-O9-C10 82°; C8-O9-C10-F11 -65°; O9-C10-C13-C14 91°	0.00
2	C1-C2-C3-C4 -24°; C7-C8-O9-C10 48°; C8-O9-C10-F11 -82°; O9-C10-C13-C14 49°	0.07
3	C1-C2-C3-C4 -26°; C7-C8-O9-C10 44°; C8-O9-C10-F11 -79°; O9-C10-C13-C14 -139°	0.12
4	C1-C2-C3-C4 22°; C7-C8-O9-C10 -81°; C8-O9-C10-F11 -49°; O9-C10-C13-C14 -92°	0.46
5	C1-C2-C3-C4 26°; C7-C8-O9-C10 5°; C8-O9-C10-F11 -61°; O9-C10-C13-C14 -87°	1.12

C=Cc1ccccc1O[C@H]1CCNC1

conformer	shape	relative energy (kcal/mol)
1	C1-C2-C3-C4 -26°; C7-C8-O9-C10 1°; C8-O9-C10-C11 75°	0.00
2	C1-C2-C3-C4 25°; C7-C8-O9-C10 4°; C8-O9-C10-C11 72°	0.10
3	C1-C2-C3-C4 25°; C7-C8-O9-C10 -2°; C8-O9-C10-C11 171°	0.25
4	C1-C2-C3-C4 25°; C7-C8-O9-C10 -2°; C8-O9-C10-C11 75°	0.87
5	C1-C2-C3-C4 -25°; C7-C8-O9-C10 -2°; C8-O9-C10-C11 175°	1.02